Conformers of NN[C@@]1(OC(=O)n2cncn2)CC[C@@H](CO)C1 (computed, gas phase, atoms numbered as in the SMILES, hydrogens last, machine-learned potential, ±0.4 kJ/mol)

conformer  shape                                                                                     energy above the lowest (kJ/mol)
1          H18-N1-N2-C3 31°; N1-N2-C3-O4 -55°; N2-C3-O4-C5 -63°; C3-O4-C5-O6 -2°; O4-C5-N7-C8 179°   0.0
2          H18-N1-N2-C3 84°; N1-N2-C3-O4 57°; N2-C3-O4-C5 60°; C3-O4-C5-O6 -3°; O4-C5-N7-C8 179°     1.3
3          H18-N1-N2-C3 89°; N1-N2-C3-O4 -54°; N2-C3-O4-C5 -58°; C3-O4-C5-O6 0°; O4-C5-N7-C8 -180°   2.1
4          H18-N1-N2-C3 -35°; N1-N2-C3-O4 58°; N2-C3-O4-C5 -176°; C3-O4-C5-O6 -2°; O4-C5-N7-C8 178°  2.1
5          H18-N1-N2-C3 33°; N1-N2-C3-O4 -51°; N2-C3-O4-C5 -176°; C3-O4-C5-O6 6°; O4-C5-N7-C8 -177°  2.8